Conformers, computed (gas phase, atoms numbered as in the SMILES, hydrogens last, from a machine-learned potential, ±0.4 kJ/mol)

**c1cc(SC[C@@H]2CO[C@H]3O[C@@H]4CCCC[C@@H]4[C@H]23)c2ccnnc2c1**

conformer: shape, relative energy (kJ/mol)
1: C2-C3-S4-C5 108°; C3-S4-C5-C6 -68°; S4-C5-C6-C7 -66°; O10 on C11 axial; C17 on C16 equatorial, 0.0
2: C2-C3-S4-C5 -105°; C3-S4-C5-C6 70°; S4-C5-C6-C7 -169°; O10 on C11 axial; C17 on C16 equatorial, 1.8
3: C2-C3-S4-C5 78°; C3-S4-C5-C6 62°; S4-C5-C6-C7 -170°; O10 on C11 axial; C17 on C16 equatorial, 2.0
4: C2-C3-S4-C5 -8°; C3-S4-C5-C6 -170°; S4-C5-C6-C7 -166°; O10 on C11 axial; C17 on C16 equatorial, 3.0
5: C2-C3-S4-C5 -1°; C3-S4-C5-C6 178°; S4-C5-C6-C7 -69°; O10 on C11 axial; C17 on C16 equatorial, 4.0

**CC(=O)c1cccc(CC(C)C)c1**

1: C1-C2-C4-C5 2°; C7-C8-C9-C10 105°; C8-C9-C10-C11 174°, 0.0
2: C1-C2-C4-C5 2°; C7-C8-C9-C10 74°; C8-C9-C10-C11 63°, 0.0
3: C1-C2-C4-C5 -179°; C7-C8-C9-C10 75°; C8-C9-C10-C11 63°, 0.4
4: C1-C2-C4-C5 -179°; C7-C8-C9-C10 105°; C8-C9-C10-C11 -63°, 0.5
5: C1-C2-C4-C5 -178°; C7-C8-C9-C10 90°; C8-C9-C10-C11 63°, 2.8

**O=C(N[C@@H](C1CC1)[N+](=O)[O-])c1ccccc1**

1: O1-C2-N3-C4 -7°; C2-N3-C4-C5 172°; N3-C4-C5-C6 -91°; N3-C4-N8-O9 152°; O1-C2-C11-C12 20°, 0.0
2: O1-C2-N3-C4 -10°; C2-N3-C4-C5 159°; N3-C4-C5-C6 -160°; N3-C4-N8-O9 151°; O1-C2-C11-C12 153°, 2.1
3: O1-C2-N3-C4 -9°; C2-N3-C4-C5 163°; N3-C4-C5-C6 -36°; N3-C4-N8-O9 -19°; O1-C2-C11-C12 -158°, 3.0
4: O1-C2-N3-C4 -2°; C2-N3-C4-C5 105°; N3-C4-C5-C6 -90°; N3-C4-N8-O9 145°; O1-C2-C11-C12 155°, 3.3
5: O1-C2-N3-C4 -13°; C2-N3-C4-C5 113°; N3-C4-C5-C6 -38°; N3-C4-N8-O9 -22°; O1-C2-C11-C12 155°, 3.7